## Deprotonation enthalpies of CC(=O)CCCCO, calculated (gas phase, 298.15 K, machine-learned potential, ±0.02 eV)

| ion formed | atom | deprotonation enthalpy (eV) |
| --- | --- | --- |
| CC(=O)[CH-]CCCO | C | 15.313 |
| [CH2-]C(=O)CCCCO | C | 15.457 |